Computed tautomeric equilibria (isolated molecules, 298.15 K, ±0.4 kcal/mol)

tautomer A,tautomer B,ΔH (A to B) (kcal/mol),ΔG (A to B) (kcal/mol),B at equilibrium (%)
C#CCc1c[nH]c(=O)[nH]c1=N,C#CCc1c[nH]c(=O)nc1N,-0.2,-0.1,53
C#CCc1cnc(O)[nH]c1=N,C#CCc1c[nH]c(=O)nc1N,-11.2,-11.3,>99
C#CCc1cnc(=O)[nH]c1N,C#CCc1c[nH]c(=O)nc1N,-6.8,-6.7,>99
C#CCc1cnc(O)nc1N,C#CCc1c[nH]c(=O)nc1N,1.4,1.1,13
O=C(CF)CC(=O)CBr,O=C(C=C(O)CF)CBr,-3.1,-2.2,98
O=C(C=C(O)CBr)CF,O=C(C=C(O)CF)CBr,-7.8,-7.3,>99
OC(=CF)CC(O)=CBr,O=C(C=C(O)CF)CBr,-21.1,-21.1,>99
OC(=CF)C=C(O)CBr,O=C(C=C(O)CF)CBr,-15.3,-15.1,>99